**Calculated conformers (gas phase, atoms numbered as in the SMILES, hydrogens last, machine-learned potential, ±0.1 kcal/mol)**

**N#Cc1cc(C2CC2)oc1F**

conformer: shape; ΔE (kcal/mol)
1: C4-C5-C6-C7 -23°; 0.00
2: C4-C5-C6-C7 35°; 1.25

**C=C[C@H](C#N)S/C=C/[Si](C)(C)C**

conformer: shape | ΔE (kcal/mol)
1: C1-C2-C3-C4 6°; C2-C3-S6-C7 64°; C3-S6-C7-C8 156°; C7-C8-Si9-C10 1° | 0.00
2: C1-C2-C3-C4 7°; C2-C3-S6-C7 -172°; C3-S6-C7-C8 152°; C7-C8-Si9-C10 3° | 1.02
3: C1-C2-C3-C4 -122°; C2-C3-S6-C7 71°; C3-S6-C7-C8 -149°; C7-C8-Si9-C10 -6° | 1.52
4: C1-C2-C3-C4 -128°; C2-C3-S6-C7 172°; C3-S6-C7-C8 149°; C7-C8-Si9-C10 124° | 1.59
5: C1-C2-C3-C4 -126°; C2-C3-S6-C7 -65°; C3-S6-C7-C8 -174°; C7-C8-Si9-C10 -4° | 1.83

**OOC/C=C/B(O)O**

1: H9-O1-O2-C3 82°; O1-O2-C3-C4 -75°; O2-C3-C4-C5 -15°; C4-C5-B6-O7 -4°; C5-B6-O7-H14 179° | 0.00
2: H9-O1-O2-C3 86°; O1-O2-C3-C4 -75°; O2-C3-C4-C5 -13°; C4-C5-B6-O7 1°; C5-B6-O7-H14 -180° | 2.35
3: H9-O1-O2-C3 -93°; O1-O2-C3-C4 72°; O2-C3-C4-C5 -123°; C4-C5-B6-O7 178°; C5-B6-O7-H14 -180° | 2.39
4: H9-O1-O2-C3 116°; O1-O2-C3-C4 65°; O2-C3-C4-C5 -134°; C4-C5-B6-O7 180°; C5-B6-O7-H14 180° | 3.03
5: H9-O1-O2-C3 116°; O1-O2-C3-C4 172°; O2-C3-C4-C5 127°; C4-C5-B6-O7 -1°; C5-B6-O7-H14 179° | 3.14

**OOC/C=C\B(O)O**

1: H9-O1-O2-C3 -98°; O1-O2-C3-C4 69°; O2-C3-C4-C5 -105°; C4-C5-B6-O7 -144°; C5-B6-O7-H14 -178°; hydrogen bond O8-H···O1 1.92 Å | 0.00
2: H9-O1-O2-C3 117°; O1-O2-C3-C4 178°; O2-C3-C4-C5 -70°; C4-C5-B6-O7 -151°; C5-B6-O7-H14 -179°; hydrogen bond O8-H···O2 1.90 Å | 1.14
3: H9-O1-O2-C3 112°; O1-O2-C3-C4 65°; O2-C3-C4-C5 -170°; C4-C5-B6-O7 176°; C5-B6-O7-H14 -180° | 6.20
4: H9-O1-O2-C3 -111°; O1-O2-C3-C4 -175°; O2-C3-C4-C5 -166°; C4-C5-B6-O7 -2°; C5-B6-O7-H14 -179° | 6.65

**CS(=O)(=O)CC(=O)/C=C/c1ccc(N)cc1**

1: C1-S2-C5-C6 -61°; S2-C5-C6-O7 87°; C5-C6-C8-C9 10°; C8-C9-C10-C11 -178°; C12-C13-N14-H26 24° | 0.00
2: C1-S2-C5-C6 58°; S2-C5-C6-O7 -88°; C5-C6-C8-C9 -11°; C8-C9-C10-C11 171°; C12-C13-N14-H26 -24° | 0.00
3: C1-S2-C5-C6 57°; S2-C5-C6-O7 -88°; C5-C6-C8-C9 -10°; C8-C9-C10-C11 -3°; C12-C13-N14-H26 -159° | 0.05
4: C1-S2-C5-C6 -62°; S2-C5-C6-O7 98°; C5-C6-C8-C9 -173°; C8-C9-C10-C11 9°; C12-C13-N14-H26 158° | 0.25
5: C1-S2-C5-C6 63°; S2-C5-C6-O7 -95°; C5-C6-C8-C9 173°; C8-C9-C10-C11 -7°; C12-C13-N14-H26 159° | 0.28

**CS(=O)(=O)CC(=O)/C=C\c1ccc(N)cc1**

1: C1-S2-C5-C6 70°; S2-C5-C6-O7 -48°; C5-C6-C8-C9 -35°; C8-C9-C10-C11 145°; C12-C13-N14-H26 -26° | 0.00
2: C1-S2-C5-C6 68°; S2-C5-C6-O7 -46°; C5-C6-C8-C9 -38°; C8-C9-C10-C11 -32°; C12-C13-N14-H26 -157° | 0.25
3: C1-S2-C5-C6 70°; S2-C5-C6-O7 -76°; C5-C6-C8-C9 46°; C8-C9-C10-C11 -144°; C12-C13-N14-H26 158° | 0.64
4: C1-S2-C5-C6 61°; S2-C5-C6-O7 -92°; C5-C6-C8-C9 173°; C8-C9-C10-C11 0°; C12-C13-N14-H26 -159° | 0.67